Computed bond dissociation enthalpies (gas phase, 298.15 K, ±0.4 kcal/mol)

**C=CC1CC1Cl**

bond  radicals formed                     bond dissociation enthalpy (kcal/mol)
C-H   [CH]=CC1CC1Cl + hydrogen atom, [H]  112.0
C-C   vinyl radical, [CH]=C + ClC1[CH]C1  109.2
C-H   C=CC1[CH]C1Cl + hydrogen atom, [H]  108.9
C-H   C=[C]C1CC1Cl + hydrogen atom, [H]   107.2
C-H   C=CC1C[C]1Cl + hydrogen atom, [H]   105.3
C-H   C=C[C]1CC1Cl + hydrogen atom, [H]   95.1
C-Cl  C=CC1[CH]C1 + chlorine atom, [Cl]   90.6

**C=CC1CC1N**

bond  radicals formed                     bond dissociation enthalpy (kcal/mol)
C-H   [CH]=CC1CC1N + hydrogen atom, [H]   111.9
C-C   vinyl radical, [CH]=C + NC1[CH]C1   110.6
C-H   C=CC1[CH]C1N + hydrogen atom, [H]   109.7
C-H   C=[C]C1CC1N + hydrogen atom, [H]    106.6
C-H   C=CC1C[C]1N + hydrogen atom, [H]    98.4
C-H   C=C[C]1CC1N + hydrogen atom, [H]    96.8
N-H   C=CC1CC1[NH] + hydrogen atom, [H]   96.4
C-N   C=CC1[CH]C1 + amino radical, [NH2]  94.9

**C=CC1CC1P(C)C**

bond  radicals formed                         bond dissociation enthalpy (kcal/mol)
C-H   [CH]=CC1CC1P(C)C + hydrogen atom, [H]   111.4
C-C   vinyl radical, [CH]=C + CP(C)C1[CH]C1   109.8
C-H   C=CC1[CH]C1P(C)C + hydrogen atom, [H]   107.9
C-H   C=[C]C1CC1P(C)C + hydrogen atom, [H]    106.7
C-H   C=CC1C[C]1P(C)C + hydrogen atom, [H]    99.8
C-H   [CH2]P(C)C1CC1C=C + hydrogen atom, [H]  98.0
C-H   C=C[C]1CC1P(C)C + hydrogen atom, [H]    94.7
C-P   C=CC1[CH]C1 + C[P]C                     82.3
C-P   C=CC1CC1[P]C + methyl radical, [CH3]    75.0

**C=CC1CC1S(C)(=O)=O**

bond  radicals formed                              bond dissociation enthalpy (kcal/mol)
C-H   [CH]=CC1CC1S(C)(=O)=O + hydrogen atom, [H]   110.8
C-C   vinyl radical, [CH]=C + CS(=O)(=O)C1[CH]C1   110.5
C-H   C=CC1[CH]C1S(C)(=O)=O + hydrogen atom, [H]   109.2
C-H   C=[C]C1CC1S(C)(=O)=O + hydrogen atom, [H]    107.4
C-H   C=CC1C[C]1S(C)(=O)=O + hydrogen atom, [H]    107.2
C-H   [CH2]S(=O)(=O)C1CC1C=C + hydrogen atom, [H]  104.4
C-H   C=C[C]1CC1S(C)(=O)=O + hydrogen atom, [H]    95.7
C-S   C=CC1[CH]C1 + C[S](=O)=O                     80.9
C-S   C=CC1CC1[S](=O)=O + methyl radical, [CH3]    72.7

**C=CC1CC1SC**

bond  radicals formed                      bond dissociation enthalpy (kcal/mol)
C-H   [CH]=CC1CC1SC + hydrogen atom, [H]   111.3
C-C   vinyl radical, [CH]=C + CSC1[CH]C1   110.3
C-H   C=CC1[CH]C1SC + hydrogen atom, [H]   108.1
C-H   C=[C]C1CC1SC + hydrogen atom, [H]    107.2
C-H   C=CC1C[C]1SC + hydrogen atom, [H]    98.6
C-H   C=C[C]1CC1SC + hydrogen atom, [H]    95.8
C-H   [CH2]SC1CC1C=C + hydrogen atom, [H]  94.3
C-S   C=CC1[CH]C1 + C[S]                   81.9
C-S   C=CC1CC1[S] + methyl radical, [CH3]  70.7

**C=CC1CC1[SiH3]**

bond  radicals formed                         bond dissociation enthalpy (kcal/mol)
C-H   [CH]=CC1CC1[SiH3] + hydrogen atom, [H]  111.0
C-C   vinyl radical, [CH]=C + [SiH3]C1[CH]C1  108.9
C-H   C=CC1[CH]C1[SiH3] + hydrogen atom, [H]  108.3
C-H   C=[C]C1CC1[SiH3] + hydrogen atom, [H]   106.5
C-H   C=CC1C[C]1[SiH3] + hydrogen atom, [H]   101.6
C-Si  C=CC1[CH]C1 + [SiH3]                    94.2
C-H   C=C[C]1CC1[SiH3] + hydrogen atom, [H]   94.2
Si-H  C=CC1CC1[SiH2] + hydrogen atom, [H]     92.0